Electron affinities of radicals, calculated (gas phase, 298.15 K, ±0.5 kcal/mol):

radical                 anion                    electron affinity (kcal/mol)
CCc1coc([NH])n1         CCc1coc([NH-])n1         44.0
[CH2]C(=O)Oc1nc(CC)co1  [CH2-]C(=O)Oc1nc(CC)co1  55.8
CCc1coc([O])n1          CCc1coc([O-])n1          56.0
CCc1coc([S])n1          CCc1coc([S-])n1          61.6